## Enthalpies of isomers, calculated (isolated molecules, 298.15 K)

### C6H14N2O3 (±0.2 kcal/mol)

isomer: enthalpy above the lowest of these (kcal/mol)
OCO[C@@H]1CNC[C@@H](NO)C1: 0.4
OCO[C@@H]1CNC[C@H](NO)C1: 0.0

### C9H16N2O2 (±0.2 kcal/mol)

N[C@@H](C(=O)NC[C@H]1CO1)C1CCC1: 0.3
N[C@@H](C(=O)NC[C@@H]1CO1)C1CCC1: 0.0

### C5H6N2O2 (±0.4 kcal/mol)

CO[C@@H]1C(=O)N[C@H]1C#N: 45.9
CC#CNC(=O)NC=O: 35.0
C#CNC(=O)NC(C)=O: 32.1
C=CN[C@@H](C#N)C(=O)O: 29.7
NC(=O)Nc1ccco1: 10.9
C=C[C@@H]1NC(=O)NC1=O: 0.0

### C8H7ClN2 (±0.5 kcal/mol)

Cl/N=C/C=C/c1ccncc1: 45.7
N#C[C@@H](CCl)c1ccncc1: 15.2
Nc1c[nH]c2cc(Cl)ccc12: 1.7
Nc1cccc2cc(Cl)[nH]c12: 0.0

### C9H19F3N4O (±0.3 kcal/mol)

CN(CNN)[C@@H]1C[C@@H](CN)C[C@@H]1OC(F)(F)F: 1.4
CN(CNN)[C@@H]1C[C@H](CN)C[C@@H]1OC(F)(F)F: 1.3
CN(CNN)[C@@H]1C[C@@H](CN)C[C@H]1OC(F)(F)F: 0.1
CN(CNN)[C@@H]1C[C@H](CN)C[C@H]1OC(F)(F)F: 0.0

### C8H14O (±0.19 kcal/mol)

CC[C@@H]1CC[C@@H](C=O)C1: 0.1
CC[C@@H]1CC[C@H](C=O)C1: 0.0